Computed vibrations (gas phase, harmonic)

CO[C@]12[C@@H](N)[C@@H](C(C)=O)N[C@@H]1S[C@H]2NN, C8H16N4O2S

Harmonic vibrations (cm^-1): 48, 64, 83, 101, 132, 152, 154, 166, 196, 202, 253, 286, 292, 302, 321, 355, 364, 401, 426, 455, 478, 512, 535, 555, 616, 658, 661, 727, 748, 780, 834, 853, 887, 951, 960, 976, 999, 1009, 1024, 1069, 1082, 1117, 1136, 1148, 1152, 1172, 1185, 1197, 1208, 1223, 1239, 1256, 1273, 1282, 1312, 1317, 1346, 1358, 1377, 1392, 1399, 1457, 1471, 1477, 1481, 1504, 1518, 1533, 1653, 1671, 1757, 3016, 3047, 3053, 3076, 3078, 3094, 3118, 3126, 3141, 3168, 3401, 3495, 3510, 3538, 3559, 3578
Zero-point energy: 683.5 kJ/mol
Entropy at 298.15 K (vibrations below 60 cm^-1 counted as 60): 519.1 J/(mol K)
Rotational constants (GHz): 0.820, 0.400, 0.382

CO[C@]12[C@@H](NN)S[C@H]1N[C@@H](C(C)=O)[C@H]2N, C8H16N4O2S

Harmonic vibrations (cm^-1): 45, 82, 109, 118, 130, 135, 154, 173, 191, 204, 238, 265, 267, 287, 309, 319, 344, 354, 403, 441, 451, 508, 561, 595, 605, 618, 673, 702, 733, 779, 849, 854, 903, 926, 974, 994, 1001, 1022, 1047, 1103, 1105, 1127, 1136, 1148, 1160, 1180, 1190, 1215, 1217, 1228, 1231, 1249, 1263, 1294, 1309, 1327, 1332, 1363, 1376, 1396, 1444, 1466, 1477, 1486, 1490, 1505, 1507, 1555, 1669, 1685, 1758, 3023, 3033, 3044, 3077, 3086, 3102, 3122, 3131, 3147, 3166, 3437, 3446, 3479, 3523, 3578, 3581
Zero-point energy: 683.9 kJ/mol
Entropy at 298.15 K (vibrations below 60 cm^-1 counted as 60): 518.3 J/(mol K)
Rotational constants (GHz): 0.773, 0.480, 0.422

CO[C@]12C[C@H](C(C)=O)SC[C@H]1C[C@H]2NN, C10H18N2O2S

Harmonic vibrations (cm^-1): 25, 69, 82, 89, 98, 103, 162, 179, 214, 221, 234, 252, 269, 301, 317, 341, 361, 405, 440, 451, 497, 557, 578, 588, 613, 659, 670, 743, 771, 797, 826, 862, 892, 916, 946, 959, 977, 996, 1022, 1054, 1063, 1092, 1101, 1112, 1150, 1168, 1180, 1183, 1186, 1204, 1218, 1227, 1245, 1258, 1262, 1294, 1302, 1308, 1325, 1340, 1373, 1385, 1392, 1416, 1468, 1469, 1474, 1479, 1492, 1505, 1507, 1509, 1515, 1689, 1773, 3011, 3045, 3046, 3047, 3055, 3057, 3064, 3071, 3080, 3108, 3124, 3125, 3137, 3140, 3161, 3448, 3529, 3559
Zero-point energy: 741.7 kJ/mol
Entropy at 298.15 K (vibrations below 60 cm^-1 counted as 60): 523.9 J/(mol K)
Rotational constants (GHz): 0.761, 0.476, 0.403

CO[C@]12C[C@@](F)([Si](C)(C)C)[C@H](O)C[C@]1(Cl)S[C@@H]2NN, C11H22ClFN2O2SSi

Harmonic vibrations (cm^-1): 27, 50, 66, 98, 111, 134, 143, 149, 160, 164, 166, 175, 178, 195, 200, 206, 223, 236, 245, 254, 261, 282, 283, 302, 313, 333, 346, 348, 368, 397, 410, 430, 454, 461, 555, 582, 617, 634, 655, 684, 688, 696, 704, 706, 764, 772, 790, 814, 848, 849, 865, 869, 873, 950, 963, 973, 1006, 1030, 1050, 1091, 1107, 1114, 1130, 1153, 1176, 1183, 1191, 1198, 1222, 1244, 1265, 1268, 1288, 1290, 1297, 1314, 1315, 1336, 1346, 1378, 1396, 1438, 1454, 1460, 1463, 1465, 1471, 1473, 1478, 1480, 1484, 1511, 1521, 1539, 1679, 3027, 3028, 3032, 3044, 3075, 3078, 3102, 3108, 3109, 3112, 3112, 3114, 3115, 3120, 3127, 3136, 3138, 3141, 3421, 3548, 3567, 3812
Zero-point energy: 875.6 kJ/mol
Entropy at 298.15 K (vibrations below 60 cm^-1 counted as 60): 648.1 J/(mol K)
Rotational constants (GHz): 0.495, 0.210, 0.195

CO[C@]12C[C@@](F)([Si](C)(C)C)[C@H](O)C[C@@]1(Cl)S[C@H]2NN, C11H22ClFN2O2SSi

Harmonic vibrations (cm^-1): 34, 44, 58, 88, 105, 124, 128, 138, 153, 167, 170, 175, 180, 188, 192, 202, 212, 218, 228, 234, 245, 264, 294, 300, 317, 326, 337, 348, 365, 382, 396, 431, 472, 481, 569, 598, 612, 636, 684, 686, 703, 706, 709, 732, 752, 769, 779, 815, 847, 853, 865, 869, 872, 953, 958, 984, 1013, 1050, 1060, 1091, 1130, 1134, 1144, 1170, 1182, 1188, 1196, 1205, 1225, 1235, 1252, 1272, 1285, 1289, 1295, 1311, 1333, 1349, 1371, 1388, 1392, 1429, 1454, 1462, 1462, 1467, 1470, 1474, 1480, 1483, 1483, 1490, 1506, 1510, 1681, 3012, 3026, 3026, 3032, 3040, 3050, 3053, 3083, 3099, 3106, 3107, 3108, 3112, 3114, 3116, 3116, 3132, 3152, 3430, 3505, 3560, 3806
Zero-point energy: 874.1 kJ/mol
Entropy at 298.15 K (vibrations below 60 cm^-1 counted as 60): 655.9 J/(mol K)
Rotational constants (GHz): 0.417, 0.228, 0.200